## Computed conformers (gas phase, atoms numbered as in the SMILES, hydrogens last, ±0.1 kcal/mol)

### CC(C)CC(C)(C)C#N

conformer  shape                                energy above the lowest (kcal/mol)
1          C1-C2-C4-C5 -61°; C2-C4-C5-C6 -168°  0.00
2          C1-C2-C4-C5 -95°; C2-C4-C5-C6 -68°   1.74
3          C1-C2-C4-C5 50°; C2-C4-C5-C6 52°     2.98
4          C1-C2-C4-C5 78°; C2-C4-C5-C6 -50°    4.92

### N/C=C\[C@@H](N)O

conformer  shape                                                                                                       energy above the lowest (kcal/mol)
1          H7-N1-C2-C3 -22°; C2-C3-C4-N5 42°; C3-C4-N5-H12 176°; C3-C4-O6-H14 -46°; hydrogen bond N1-H···N5 2.16 Å     0.00
2          H7-N1-C2-C3 154°; C2-C3-C4-N5 22°; C3-C4-N5-H12 177°; C3-C4-O6-H14 -44°; hydrogen bond N1-H···N5 2.17 Å     0.22
3          H7-N1-C2-C3 -153°; C2-C3-C4-N5 -167°; C3-C4-N5-H12 176°; C3-C4-O6-H14 -47°; hydrogen bond N1-H···O6 2.22 Å  0.59
4          H7-N1-C2-C3 -153°; C2-C3-C4-N5 -104°; C3-C4-N5-H12 35°; C3-C4-O6-H14 -160°; hydrogen bond N1-H···O6 2.03 Å  1.38
5          H7-N1-C2-C3 -18°; C2-C3-C4-N5 -21°; C3-C4-N5-H12 -61°; C3-C4-O6-H14 -52°; hydrogen bond N1-H···N5 2.15 Å    1.66

### NC/C(CC(N)=O)=N/O

conformer  shape                                                                                                                       energy above the lowest (kcal/mol)
1          H10-N1-C2-C3 77°; N1-C2-C3-C4 65°; C2-C3-C4-C5 90°; C3-C4-C5-N6 81°; C4-C5-N6-H16 -14°; hydrogen bond N6-H···O9 2.17 Å      0.00
2          H10-N1-C2-C3 -62°; N1-C2-C3-C4 174°; C2-C3-C4-C5 -90°; C3-C4-C5-N6 -77°; C4-C5-N6-H16 12°; hydrogen bond N6-H···O9 2.13 Å   0.14
3          H10-N1-C2-C3 -164°; N1-C2-C3-C4 74°; C2-C3-C4-C5 -104°; C3-C4-C5-N6 45°; C4-C5-N6-H16 173°; hydrogen bond N6-H···N1 2.08 Å  0.68
4          H10-N1-C2-C3 164°; N1-C2-C3-C4 35°; C2-C3-C4-C5 72°; C3-C4-C5-N6 87°; C4-C5-N6-H16 -169°                                    1.13
5          H10-N1-C2-C3 65°; N1-C2-C3-C4 64°; C2-C3-C4-C5 31°; C3-C4-C5-N6 -79°; C4-C5-N6-H16 173°; hydrogen bond N6-H···N1 2.13 Å     1.15

### NC/C(CC(N)=O)=N\O

conformer  shape                                                                                                                        energy above the lowest (kcal/mol)
1          H10-N1-C2-C3 68°; N1-C2-C3-C4 108°; C2-C3-C4-C5 -66°; C3-C4-C5-N6 2°; C4-C5-N6-H16 6°; hydrogen bond N6-H···N1 2.02 Å        0.00
2          H10-N1-C2-C3 170°; N1-C2-C3-C4 16°; C2-C3-C4-C5 74°; C3-C4-C5-N6 108°; C4-C5-N6-H16 -172°; hydrogen bond N1-H···O7 2.17 Å    1.04
3          H10-N1-C2-C3 -167°; N1-C2-C3-C4 -9°; C2-C3-C4-C5 -73°; C3-C4-C5-N6 -146°; C4-C5-N6-H16 179°; hydrogen bond N1-H···O7 2.19 Å  1.19

### CS(=O)(=O)/C=C/Cc1ccc(C#N)cc1

conformer  shape                                                  energy above the lowest (kcal/mol)
1          C1-S2-C5-C6 116°; C5-C6-C7-C8 2°; C6-C7-C8-C9 92°      0.00
2          C1-S2-C5-C6 -113°; C5-C6-C7-C8 120°; C6-C7-C8-C9 129°  0.69
3          C1-S2-C5-C6 112°; C5-C6-C7-C8 119°; C6-C7-C8-C9 -78°   0.78
4          C1-S2-C5-C6 110°; C5-C6-C7-C8 118°; C6-C7-C8-C9 93°    0.80

### CS(=O)(=O)/C=C\Cc1ccc(C#N)cc1

conformer  shape                                                 energy above the lowest (kcal/mol)
1          C1-S2-C5-C6 85°; C5-C6-C7-C8 113°; C6-C7-C8-C9 100°   0.00
2          C1-S2-C5-C6 91°; C5-C6-C7-C8 111°; C6-C7-C8-C9 -82°   0.01
3          C1-S2-C5-C6 -96°; C5-C6-C7-C8 79°; C6-C7-C8-C9 -119°  0.71
4          C1-S2-C5-C6 171°; C5-C6-C7-C8 113°; C6-C7-C8-C9 104°  0.87
5          C1-S2-C5-C6 179°; C5-C6-C7-C8 115°; C6-C7-C8-C9 98°   0.88